Reaction energies (calculated, gas phase, 298.15 K, machine-learned potential, ±0.03 eV):

| reaction | ΔH (eV) | ΔG (eV) |
| --- | --- | --- |
| O=CC1CC(=O)N(S)C1 + hydrogen peroxide, OO = O=C(O)C1CC(=O)N(S)C1 + water, O | -3.841 | -3.780 |
| O=CN1CC(S)CC1=O + chlorine, ClCl = O=CN1C(=O)CC(S)C1Cl + hydrogen chloride, Cl | -1.311 | -1.278 |
| C=CC1=CC(=O)OC1=O + 1,3-butadiene, C=CC=C = O=C1C=C(C2CC=CCC2)C(=O)O1 | -1.666 | -1.023 |